Electron affinities of radicals, computed (gas phase, 298.15 K, ±0.6 kcal/mol):

radical: anion; electron affinity (kcal/mol)
CC(C)(C)[C](N)C(=O)OCC(N)=O: CC(C)(C)[C-](N)C(=O)OCC(N)=O; 35.5
CC(C)(C)C(N)C(=O)OCC([NH])=O: CC(C)(C)C(N)C(=O)OCC([NH-])=O; 77.9
O=C([N]CF)c1cccc([N+](=O)[O-])c1: O=C([N-]CF)c1cccc([N+](=O)[O-])c1; 86.1